**Isomers (computed, isolated molecules, 298.15 K)**

C10H15N (±0.2 kcal/mol)

| isomer | relative enthalpy (kcal/mol) |
| --- | --- |
| C#C[C@@]12CCCC[C@@H]1NCC2 | 0.0 |
| C#C[C@@]12CCCC[C@H]1NCC2 | 0.8 |

C4H6ClNO (±0.17 kcal/mol)

| isomer | relative enthalpy (kcal/mol) |
| --- | --- |
| C/C=N/C(=O)CCl | 0.0 |
| C/C=N\C(=O)CCl | 0.7 |

C13H21BrN4O2 (±0.9 kcal/mol)

| isomer | relative enthalpy (kcal/mol) |
| --- | --- |
| C[C@@H]1[C@H](NCc2cccc([C@@H](N)O)c2)[C@@H](NN)O[C@@H]1Br | 0.0 |
| CNC(NC)(c1cnc(O)c(/C=N/O)c1Br)C(C)(C)C | 27.7 |

C11H22O2S (±0.2 kcal/mol)

| isomer | relative enthalpy (kcal/mol) |
| --- | --- |
| CC(C)(C)[C@@H]1CCCC[C@H]1S(C)(=O)=O | 0.0 |
| CC(C)(C)[C@@H]1CCCC[C@@H]1S(C)(=O)=O | 0.3 |

C5H7FOS (±0.18 kcal/mol)

| isomer | relative enthalpy (kcal/mol) |
| --- | --- |
| C#C[C@@H](F)C[S@](C)=O | 0.0 |
| C#C[C@@H](F)C[S@@](C)=O | 0.1 |

C5H6ClF (±0.17 kcal/mol)

| isomer | relative enthalpy (kcal/mol) |
| --- | --- |
| C=C(/C=C/F)CCl | 0.0 |
| C=C(/C=C\F)CCl | 0.7 |